**Bond strengths of C=Cc1cnc(Cc2ccccc2)nc1, calculated (isolated molecules, 298.15 K, machine-learned potential, ±3 kJ/mol)**

bond,radicals formed,bond dissociation enthalpy (kJ/mol)
C-C,vinyl radical ([CH]=C) + [c]1cnc(Cc2ccccc2)nc1,492
C-H,C=Cc1cnc(Cc2[c]cccc2)nc1 + hydrogen atom ([H]),473
C-H,C=Cc1cnc(Cc2cc[c]cc2)nc1 + hydrogen atom ([H]),472
C-H,C=Cc1cnc(Cc2c[c]ccc2)nc1 + hydrogen atom ([H]),471
C-H,[CH]=Cc1cnc(Cc2ccccc2)nc1 + hydrogen atom ([H]),465
C-H,C=Cc1[c]nc(Cc2ccccc2)nc1 + hydrogen atom ([H]),440
C-H,C=[C]c1cnc(Cc2ccccc2)nc1 + hydrogen atom ([H]),433
C-C,[CH2]c1ncc(C=C)cn1 + phenyl radical ([c]1ccccc1),384
C-C,C=Cc1cn[c]nc1 + benzyl radical ([CH2]c1ccccc1),379
C-H,C=Cc1cnc([CH]c2ccccc2)nc1 + hydrogen atom ([H]),341